Enthalpies of homolysis, calculated (gas phase, 298.15 K, ±0.02 eV)

C#CCC(C)(C)C#N

bond  radicals formed           enthalpy of homolysis (eV)
C-C   C#C[CH2] + C[C](C)C#N     2.964
C-C   C#CC[C](C)C#N + [CH3]     3.550
C-H   C#C[CH]C(C)(C)C#N + [H]   3.942
C-H   C#CCC([CH2])(C)C#N + [H]  4.494
C-C   C#CC[C](C)C + [C]#N       5.128
C-C   [C]#C + [CH2]C(C)(C)C#N   5.487
C-H   [C]#CCC(C)(C)C#N + [H]    5.793

C#CCC(C)(C)C(C)=O

bond  radicals formed              enthalpy of homolysis (eV)
C-C   C#C[CH2] + C[C](C)C(C)=O     2.909
C-C   C#CC[C](C)C(C)=O + [CH3]     3.447
C-C   C#CC[C](C)C + C[C]=O         3.501
C-C   C#CCC(C)(C)[C]=O + [CH3]     3.613
C-H   C#C[CH]C(C)(C)C(C)=O + [H]   3.888
C-H   C#CCC(C)(C)C([CH2])=O + [H]  4.162
C-H   C#CCC([CH2])(C)C(C)=O + [H]  4.421
C-C   [C]#C + [CH2]C(C)(C)C(C)=O   5.449
C-H   [C]#CCC(C)(C)C(C)=O + [H]    5.772